Calculated bond dissociation enthalpies (isolated molecules, 298.15 K, machine-learned potential, ±1.8 kJ/mol):

CP(C)C=CC[SiH3]:

bond,radicals formed,bond dissociation enthalpy (kJ/mol)
C-P,[CH3] + C[P]C=CC[SiH3],291
C-Si,[CH2]C=CP(C)C + [SiH3],303
C-H,CP(C)C=C[CH][SiH3] + [H],356
C-P,C[P]C + [CH]=CC[SiH3],357
Si-H,CP(C)C=CC[SiH2] + [H],385
C-H,[CH2]P(C)C=CC[SiH3] + [H],409
C-C,[CH]=CP(C)C + [CH2][SiH3],411
C-H,CP(C)[C]=CC[SiH3] + [H],427
C-H,CP(C)C=[C]C[SiH3] + [H],442

CS(=O)C=CC[SiH3]:

bond,radicals formed,bond dissociation enthalpy (kJ/mol)
C-S,[CH3] + O=[S]C=CC[SiH3],213
C-S,C[S]=O + [CH]=CC[SiH3],274
C-Si,[CH2]C=CS(C)=O + [SiH3],303
C-H,CS(=O)C=C[CH][SiH3] + [H],361
Si-H,CS(=O)C=CC[SiH2] + [H],386
C-C,[CH]=CS(C)=O + [CH2][SiH3],416
C-H,[CH2]S(=O)C=CC[SiH3] + [H],428
C-H,CS(=O)C=[C]C[SiH3] + [H],440
C-H,CS(=O)[C]=CC[SiH3] + [H],456

FC(F)(F)OC=CC[SiH3]:

bond,radicals formed,bond dissociation enthalpy (kJ/mol)
C-Si,[CH2]C=COC(F)(F)F + [SiH3],302
C-O,F[C](F)F + [O]C=CC[SiH3],319
C-H,FC(F)(F)OC=C[CH][SiH3] + [H],363
Si-H,FC(F)(F)OC=CC[SiH2] + [H],386
C-C,[CH]=COC(F)(F)F + [CH2][SiH3],431
C-O,[O]C(F)(F)F + [CH]=CC[SiH3],462
C-H,FC(F)(F)OC=[C]C[SiH3] + [H],464
C-H,FC(F)(F)O[C]=CC[SiH3] + [H],473
C-F,[F] + F[C](F)OC=CC[SiH3],535

FC=CC[SiH3]:

bond,radicals formed,bond dissociation enthalpy (kJ/mol)
C-Si,[CH2]C=CF + [SiH3],303
C-H,FC=C[CH][SiH3] + [H],361
Si-H,FC=CC[SiH2] + [H],386
C-C,[CH]=CF + [CH2][SiH3],430
C-H,FC=[C]C[SiH3] + [H],461
C-H,F[C]=CC[SiH3] + [H],475
C-F,[F] + [CH]=CC[SiH3],521